## Conformers of CS(=O)(=O)[C@H](Br)CCc1ccc([N+](=O)[O-])cc1, computed (isolated molecules, atoms numbered as in the SMILES, hydrogens last, ±0.004 eV)

{"conformer": "1", "shape": "C1-S2-C5-Br6 -57°; S2-C5-C7-C8 -173°; C5-C7-C8-C9 57°; C7-C8-C9-C10 -108°; C11-C12-N13-O14 -1°", "energy_above_the_lowest_ev": 0.000}
{"conformer": "2", "shape": "C1-S2-C5-Br6 -51°; S2-C5-C7-C8 -72°; C5-C7-C8-C9 -59°; C7-C8-C9-C10 -73°; C11-C12-N13-O14 1°", "energy_above_the_lowest_ev": 0.015}
{"conformer": "3", "shape": "C1-S2-C5-Br6 61°; S2-C5-C7-C8 -169°; C5-C7-C8-C9 58°; C7-C8-C9-C10 -107°; C11-C12-N13-O14 -1°", "energy_above_the_lowest_ev": 0.046}
{"conformer": "4", "shape": "C1-S2-C5-Br6 -56°; S2-C5-C7-C8 -170°; C5-C7-C8-C9 180°; C7-C8-C9-C10 92°; C11-C12-N13-O14 180°", "energy_above_the_lowest_ev": 0.058}
{"conformer": "5", "shape": "C1-S2-C5-Br6 -64°; S2-C5-C7-C8 62°; C5-C7-C8-C9 173°; C7-C8-C9-C10 84°; C11-C12-N13-O14 180°", "energy_above_the_lowest_ev": 0.063}